Computed electron affinities of radicals (gas phase, 298.15 K, machine-learned potential, ±2 kJ/mol):

radical: anion, electron affinity (kJ/mol)
O=C(O)[CH]c1ncccn1: O=C(O)[CH-]c1ncccn1, 263.7
[O]C(=O)Cc1ncccn1: O=C([O-])Cc1ncccn1, 342.4